**Acidities of C#CC(N)(O)CNC(C)=O, calculated (gas phase, 298.15 K, ±0.5 kcal/mol)**

| ion formed | atom | deprotonation enthalpy (kcal/mol) |
| --- | --- | --- |
| C#CC(N)(O)C[N-]C(C)=O | N | 344.9 |
| C#CC(N)([O-])CNC(C)=O | O | 351.4 |
| C#CC(N)(O)CNC([CH2-])=O | C | 363.5 |
| [C-]#CC(N)(O)CNC(C)=O | C | 364.8 |
| C#CC([NH-])(O)CNC(C)=O | N | 369.6 |